Computed torsional energies (gas phase, the rest relaxed at each angle, atoms numbered as in the SMILES, hydrogens last, ±0.4 kJ/mol)

COC1CCCC1:

C1-O2-C3-C4 angle (degrees): energy (kJ/mol)
- -120: 8
- -60: 1
- 0: 20
- 60: 1
- 120: 8
- 180: 0

N#Cc1ccc(-c2ccccn2)cc1:

C5-C6-C7-C8 angle (degrees): energy (kJ/mol)
- -120: 8
- -60: 8
- 0: 1
- 60: 8
- 120: 8
- 180: 1

CCc1ccon1:

C1-C2-C3-C4 angle (degrees): energy (kJ/mol)
- -120: 4
- -60: 0
- 0: 5
- 60: 0
- 120: 4
- 180: 1

C#C[C@@H]1C[C@@H]1P(C)C:

C4-C5-P6-C7 angle (degrees): energy (kJ/mol)
- -120: 11
- -60: 20
- 0: 9
- 60: 10
- 120: 2
- 180: 22

C=CC(=O)CC#N:

C2-C3-C5-C6 angle (degrees): energy (kJ/mol)
- -120: 8
- -60: 0
- 0: 9
- 60: 0
- 120: 8
- 180: 3